# Geometry (calculated, gas phase, Å, at the energy minimum)

## CCc1cc(N)cc(-c2ccccc2)n1, C13H14N2

Rotational constants (GHz): 0.972, 0.387, 0.285

29
CCc1cc(N)cc(-c2ccccc2)n1
C -2.362 -0.726 2.846
C -2.357 0.624 2.134
C -1.058 0.862 1.418
C -0.148 1.805 1.875
C 1.064 1.964 1.201
N 1.984 2.916 1.601
C 1.293 1.167 0.082
C 0.318 0.256 -0.315
C 0.527 -0.613 -1.499
C -0.119 -1.849 -1.569
C 0.075 -2.685 -2.660
C 0.908 -2.294 -3.704
C 1.543 -1.059 -3.649
C 1.355 -0.225 -2.553
N -0.836 0.094 0.344
H -3.319 -0.908 3.333
H -2.181 -1.525 2.129
H -1.579 -0.766 3.604
H -3.159 0.650 1.397
H -2.535 1.428 2.849
H -0.376 2.407 2.745
H 1.933 3.187 2.568
H 2.927 2.764 1.289
H 2.228 1.242 -0.456
H -0.772 -2.137 -0.758
H -0.425 -3.643 -2.698
H 1.056 -2.943 -4.555
H 2.179 -0.739 -4.463
H 1.834 0.744 -2.536

## CCc1cc(NC(C)=O)cc([N+](=O)[O-])n1, C9H11N3O3

Rotational constants (GHz): 0.799, 0.387, 0.267

26
CCc1cc(NC(C)=O)cc([N+](=O)[O-])n1
C 3.344 -0.011 -1.670
C 2.134 0.916 -1.748
C 0.898 0.238 -1.234
C 0.310 0.629 -0.031
C -0.817 -0.056 0.423
N -1.488 0.240 1.607
C -1.182 1.207 2.543
C -2.099 1.195 3.741
O -0.256 1.979 2.427
C -1.312 -1.108 -0.351
C -0.636 -1.387 -1.519
N -1.147 -2.504 -2.363
O -0.575 -2.742 -3.406
O -2.124 -3.109 -1.933
N 0.427 -0.770 -1.980
H 3.550 -0.292 -0.637
H 3.158 -0.918 -2.241
H 4.230 0.477 -2.073
H 1.958 1.200 -2.786
H 2.312 1.826 -1.176
H 0.718 1.445 0.539
H -2.283 -0.340 1.810
H -1.819 0.374 4.400
H -3.141 1.063 3.452
H -1.982 2.130 4.275
H -2.179 -1.684 -0.068

## CCc1cc(O)nc(CC)c1, C9H13NO

Rotational constants (GHz): 1.364, 0.836, 0.571

24
CCc1cc(O)nc(CC)c1
C 1.259 -2.935 0.703
C 2.059 -1.645 0.530
C 1.218 -0.553 -0.068
C 1.260 -0.279 -1.423
C 0.414 0.717 -1.913
O 0.453 0.994 -3.234
N -0.425 1.417 -1.174
C -0.467 1.155 0.146
C -1.448 1.963 0.944
C -2.890 1.615 0.586
C 0.332 0.185 0.726
H 1.876 -3.720 1.138
H 0.886 -3.286 -0.259
H 0.401 -2.774 1.355
H 2.922 -1.829 -0.109
H 2.438 -1.318 1.500
H 1.923 -0.802 -2.096
H -0.191 1.697 -3.373
H -1.268 3.019 0.740
H -1.272 1.797 2.007
H -3.590 2.230 1.150
H -3.101 0.568 0.808
H -3.063 1.778 -0.476
H 0.275 0.006 1.792